Calculated positions (Å), a molecule relaxed and distorted. Atoms in the order of the SMILES, hydrogens last

CN(CS)C(=O)C[S@@](C)=O

0.989 eV higher:
{"atoms": ["C", "N", "C", "S", "C", "O", "C", "S", "C", "O", "H", "H", "H", "H", "H", "H", "H", "H", "H", "H", "H"],
 "positions": [[-1.694, -1.759, -0.505], [-0.502, -0.954, -0.708], [0.784, -1.537, -0.7], [1.219, -2.597, 0.704], [-0.689, 0.395, -0.726], [-1.758, 0.888, -0.396], [0.465, 1.362, -0.865], [1.338, 1.768, 0.566], [-0.047, 2.329, 1.602], [1.949, 0.589, 1.168], [-1.576, -2.695, -1.14], [-2.56, -1.255, -0.913], [-1.757, -2.024, 0.48], [0.656, -2.274, -1.515], [1.572, -0.863, -0.994], [1.537, -1.501, 1.429], [0.102, 2.309, -1.296], [1.251, 0.975, -1.496], [-0.428, 3.111, 1.128], [0.476, 2.618, 2.482], [-0.594, 1.44, 1.787]]}

Relaxed:
{"atoms": ["C", "N", "C", "S", "C", "O", "C", "S", "C", "O", "H", "H", "H", "H", "H", "H", "H", "H", "H", "H", "H"],
 "positions": [[-1.67, -1.781, -0.561], [-0.498, -0.937, -0.732], [0.777, -1.619, -0.768], [1.165, -2.576, 0.725], [-0.675, 0.407, -0.657], [-1.768, 0.91, -0.43], [0.504, 1.329, -0.898], [1.427, 1.797, 0.595], [0.041, 2.292, 1.614], [1.975, 0.55, 1.189], [-1.541, -2.677, -1.166], [-2.547, -1.232, -0.885], [-1.792, -2.077, 0.479], [0.767, -2.344, -1.582], [1.583, -0.915, -0.928], [1.541, -1.503, 1.435], [0.098, 2.256, -1.3], [1.255, 0.942, -1.581], [-0.499, 3.097, 1.121], [0.472, 2.636, 2.55], [-0.617, 1.441, 1.778]]}